Computed bond dissociation enthalpy by substituent (isolated molecules, 298.15 K, machine-learned potential, ±0.03 eV)

substituent: molecule; product; bond dissociation enthalpy (eV)
isopropyl: COC(=O)c1nc2ccc(C(C)C)cc2[nH]1; COC(=O)c1nc2[c]cc(C(C)C)cc2[nH]1 + [H]; 4.964
vinyl: C=Cc1ccc2nc(C(=O)OC)[nH]c2c1; C=Cc1c[c]c2nc(C(=O)OC)[nH]c2c1 + [H]; 4.972
mercapto: COC(=O)c1nc2ccc(S)cc2[nH]1; COC(=O)c1nc2[c]cc(S)cc2[nH]1 + [H]; 4.975
acetyl: COC(=O)c1nc2ccc(C(C)=O)cc2[nH]1; COC(=O)c1nc2[c]cc(C(C)=O)cc2[nH]1 + [H]; 4.985
acetoxy: COC(=O)c1nc2ccc(OC(C)=O)cc2[nH]1; COC(=O)c1nc2[c]cc(OC(C)=O)cc2[nH]1 + [H]; 4.990

dimethylamino: CC(=O)Nc1cc(N(C)C)n[nH]1; CC(=O)Nc1[c]c(N(C)C)n[nH]1 + [H]; 5.206
ethyl: CCc1cc(NC(C)=O)[nH]n1; CCc1[c]c(NC(C)=O)[nH]n1 + [H]; 5.216
bromo: CC(=O)Nc1cc(Br)n[nH]1; CC(=O)Nc1[c]c(Br)n[nH]1 + [H]; 5.292
formyl: CC(=O)Nc1cc(C=O)n[nH]1; CC(=O)Nc1[c]c(C=O)n[nH]1 + [H]; 5.302
fluoro: CC(=O)Nc1cc(F)n[nH]1; CC(=O)Nc1[c]c(F)n[nH]1 + [H]; 5.305

tert-butyl: C=CCNS(=O)(=O)c1cccc(C(C)(C)C)c1; C=CCNS(=O)(=O)c1c[c]cc(C(C)(C)C)c1 + [H]; 4.893
isopropyl: C=CCNS(=O)(=O)c1cccc(C(C)C)c1; C=CCNS(=O)(=O)c1c[c]cc(C(C)C)c1 + [H]; 4.894
hydroxymethyl: C=CCNS(=O)(=O)c1cccc(CO)c1; C=CCNS(=O)(=O)c1c[c]cc(CO)c1 + [H]; 4.901
acetyl: C=CCNS(=O)(=O)c1cccc(C(C)=O)c1; C=CCNS(=O)(=O)c1c[c]cc(C(C)=O)c1 + [H]; 4.910
cyano: C=CCNS(=O)(=O)c1cccc(C#N)c1; C=CCNS(=O)(=O)c1c[c]cc(C#N)c1 + [H]; 4.936